Computed conformers (isolated molecules, atoms numbered as in the SMILES, hydrogens last, machine-learned potential, ±0.1 kcal/mol)

**O=[N+]([O-])c1nc(OC(F)(F)F)n([P@](CBr)[C@@H](Cl)Br)n1**

conformer	shape	relative energy (kcal/mol)
1	O1-N2-C4-N5 2°; N5-C6-O7-C8 -3°; C6-O7-C8-F9 -179°; C6-N12-P13-C14 -130°; N12-P13-C14-Br15 70°	0.00
2	O1-N2-C4-N5 180°; N5-C6-O7-C8 5°; C6-O7-C8-F9 -63°; C6-N12-P13-C14 -115°; N12-P13-C14-Br15 -57°	2.36
3	O1-N2-C4-N5 5°; N5-C6-O7-C8 -1°; C6-O7-C8-F9 -61°; C6-N12-P13-C14 83°; N12-P13-C14-Br15 -54°	3.17
4	O1-N2-C4-N5 -5°; N5-C6-O7-C8 2°; C6-O7-C8-F9 179°; C6-N12-P13-C14 45°; N12-P13-C14-Br15 61°	3.33
5	O1-N2-C4-N5 175°; N5-C6-O7-C8 5°; C6-O7-C8-F9 -63°; C6-N12-P13-C14 20°; N12-P13-C14-Br15 70°	3.41

**C=CC[C@H]1CSC[C@H](OC(F)(F)F)[C@@H]1[C@@H](CCC1CC1)NC(C)=O**

conformer	shape	relative energy (kcal/mol)
1	C1-C2-C3-C4 -117°; C2-C3-C4-C5 66°; C7-C8-O9-C10 116°; C8-O9-C10-F11 -60°; C8-C14-C15-C16 62°; C3 on C4 axial; O9 on C8 equatorial; C15 on C14 axial	0.00
2	C1-C2-C3-C4 -122°; C2-C3-C4-C5 57°; C7-C8-O9-C10 126°; C8-O9-C10-F11 178°; C8-C14-C15-C16 53°	4.21
3	C1-C2-C3-C4 -116°; C2-C3-C4-C5 70°; C7-C8-O9-C10 97°; C8-O9-C10-F11 -180°; C8-C14-C15-C16 163°; hydrogen bond N21-H···O9 2.27 Å	5.23
4	C1-C2-C3-C4 7°; C2-C3-C4-C5 74°; C7-C8-O9-C10 125°; C8-O9-C10-F11 -64°; C8-C14-C15-C16 -44°	5.73
5	C1-C2-C3-C4 -122°; C2-C3-C4-C5 60°; C7-C8-O9-C10 89°; C8-O9-C10-F11 179°; C8-C14-C15-C16 147°	6.27